Bonds broken and formed, computed (isolated molecules, 298.15 K, bond dissociation enthalpies in kcal/mol, machine-learned potential, ±0.5 kcal/mol)

Fc1cncc(Cl)c1 + OO → O + Oc1ncc(F)cc1Cl: ΔH -73.1 kcal/mol
  broken: H-C in Fc1cncc(Cl)c1 109.7, O-O in OO 50.1
  formed: H-O in O 118.6, C-O in Oc1ncc(F)cc1Cl 114.3

N#Cc1cncc(C(=O)O)c1 + BrBr → O=C(O)Br + N#Cc1cncc(Br)c1: ΔH 1.9 kcal/mol
  broken: C-C in N#Cc1cncc(C(=O)O)c1 105.9, Br-Br in BrBr 46.0
  formed: C-Br in O=C(O)Br 68.8, C-Br in N#Cc1cncc(Br)c1 81.2

N#Cc1cncc(Cl)c1 + CCl → C + N#Cc1cncc(Cl)c1Cl: ΔH -1.7 kcal/mol
  broken: H-C in N#Cc1cncc(Cl)c1 115.9, C-Cl in CCl 83.6
  formed: H-C in C 104.7, C-Cl in N#Cc1cncc(Cl)c1Cl 96.5